Electron affinities of radicals (calculated, gas phase, 298.15 K, ±0.5 kcal/mol)

radical: anion | electron affinity (kcal/mol)
CN(C)CC([NH])CCc1ccccc1: CN(C)CC([NH-])CCc1ccccc1 | 24.7
CN(C)CC([NH])Cc1ccccc1: CN(C)CC([NH-])Cc1ccccc1 | 25.0
CN(C)CC([NH])CCO: CN(C)CC([NH-])CCO | 35.5
CN(C)CC([NH])CS(C)(=O)=O: CN(C)CC([NH-])CS(C)(=O)=O | 37.7
CN(C)CC([NH])C[N+](=O)[O-]: CN(C)CC([NH-])C[N+](=O)[O-] | 38.0
CN(C)CC(N)CC[O]: CN(C)CC(N)CC[O-] | 48.5
CN(C)CC(N)[CH]S(C)(=O)=O: CN(C)CC(N)[CH-]S(C)(=O)=O | 50.2
CN(C)CC(N)C[S]: CN(C)CC(N)C[S-] | 51.7
[CH2]S(=O)(=O)CC(N)CN(C)C: [CH2-]S(=O)(=O)CC(N)CN(C)C | 54.1